Computed bonds broken and formed (gas phase, 298.15 K, bond dissociation enthalpies in kJ/mol, machine-learned potential, ±2 kJ/mol)

COCC(=O)C=CCC(C)=O + Cl -> CC(=O)CC=CCl + COCC=O: ΔH 60.4 kJ/mol
  broken: C-C in COCC(=O)C=CCC(C)=O 402.8, Cl-H in Cl 431.1
  formed: C-Cl in CC(=O)CC=CCl 401.8, C-H in COCC=O 371.7

COCC(=O)C=CCC(F)(F)F + [H][H] -> CC=CC(=O)COC + FC(F)F: ΔH -20.2 kJ/mol
  broken: C-C in COCC(=O)C=CCC(F)(F)F 341.8, H-H in [H][H] 435.4
  formed: C-H in CC=CC(=O)COC 351.3, C-H in FC(F)F 446.1